## Calculated enthalpies of isomers (gas phase, 298.15 K)

### C10H21N (±2 kJ/mol)

isomer: relative enthalpy (kJ/mol)
CC[C@H]1CCC[C@@H](N(C)C)C1: 61
CC(C)(C)[C@H]1CCC[C@@H]1CN: 25
CC(C)[C@H]1CCC[C@@H](CN)C1: 12
CC(C)(C)[C@H]1CCC[C@@H](N)C1: 0

### C9H15NO (±0.9 kJ/mol)

C=C(C)[C@H]1CC[C@H](C(N)=O)C1: 1
C=C(C)[C@H]1CC[C@@H](C(N)=O)C1: 0

### C8H13NSSi (±0.9 kJ/mol)

CN(/C=C\[SiH3])Cc1cccs1: 17
CN(/C=C/[SiH3])Cc1cccs1: 0

### C7H9Cl (±1.5 kJ/mol)

C=CCC#CCCCl: 92
C#CC/C(C)=C/CCl: 91
C=CC=C=CCCCl: 80
C=C(C)/C=C/C(=C)Cl: 0